Vibrations of Fc1ccc(/C=C/C=C/C=C/C2CC2)cc1, C15H15F (computed, gas phase, harmonic)

Frequencies (harmonic, cm-1): 20, 28, 39, 50, 100, 110, 133, 180, 205, 234, 256, 310, 334, 398, 414, 419, 428, 466, 487, 525, 578, 604, 647, 721, 780, 794, 804, 824, 825, 833, 851, 869, 872, 896, 920, 940, 956, 974, 983, 1020, 1025, 1032, 1050, 1081, 1108, 1113, 1134, 1164, 1178, 1181, 1204, 1217, 1232, 1240, 1270, 1283, 1319, 1324, 1324, 1330, 1340, 1379, 1413, 1446, 1472, 1515, 1550, 1629, 1644, 1654, 1674, 1694, 3131, 3139, 3141, 3142, 3146, 3152, 3155, 3156, 3159, 3182, 3194, 3215, 3216, 3235, 3248
Zero-point energy: 159.6 kcal/mol
Entropy at 298.15 K (vibrations below 60 cm^-1 counted as 60): 519.9 J/(mol K)
Rotational constants (GHz): 2.982, 0.113, 0.110